## Computed bond dissociation enthalpy by substituent (isolated molecules, 298.15 K, ±1.9 kJ/mol)

substituent: molecule | product | bond dissociation enthalpy (kJ/mol)
- difluoromethyl: NCCC(Cl)C(F)F | NC[CH]C(Cl)C(F)F + [H] | 421
- chloro: NCCC(Cl)Cl | NC[CH]C(Cl)Cl + [H] | 418
- 2-oxopropyl: CC(=O)CC(Cl)CCN | CC(=O)CC(Cl)[CH]CN + [H] | 412
- aminomethyl: NCCC(Cl)CN | NC[CH]C(Cl)CN + [H] | 413
- H: NCCCCl | NC[CH]CCl + [H] | 412